# Isomers of C9H8O (computed, isolated molecules, 298.15 K, ±0.009 eV)

| isomer | relative enthalpy (eV) |
| --- | --- |
| C#C/C=C/C=C/C=C\C=O | 0.117 |
| C#C/C=C/C=C\C=C/C=O | 0.200 |
| C#C/C=C/C=C/C=C/C=O | 0.000 |
| C#C/C=C/C=C\C=C\C=O | 0.072 |